## Bonds broken and formed (calculated, gas phase, 298.15 K, bond dissociation enthalpies in kJ/mol, machine-learned potential, ±2 kJ/mol)

CNC(=O)C(N)Cl + F -> CNF + NC(Cl)C=O: ΔH 307.1 kJ/mol
  broken: N-C in CNC(=O)C(N)Cl 418.1, F-H in F 570.3
  formed: N-F in CNF 295.8, C-H in NC(Cl)C=O 385.5

C=CC1CC(C(=O)OC)CCC1=O + S -> COC(=O)C1CCC(=O)C(S)C1 + C=C: ΔH 25.6 kJ/mol
  broken: C-C in C=CC1CC(C(=O)OC)CCC1=O 382.6, S-H in S 380.5
  formed: C-S in COC(=O)C1CCC(=O)C(S)C1 275.4, C-H in C=C 462.1

NNCc1ccsc1 + N -> NNN + Cc1ccsc1: ΔH 89.8 kJ/mol
  broken: N-C in NNCc1ccsc1 233.1, N-H in N 448.6
  formed: N-N in NNN 215.0, C-H in Cc1ccsc1 376.9